Deprotonation enthalpies (calculated, isolated molecules, 298.15 K, ±0.02 eV)

**CN(CC(C)(C)C)C(=O)CC(=O)O**

ion formed: atom, deprotonation enthalpy (eV)
CN(CC(C)(C)C)C(=O)CC(=O)[O-]: O, 14.610
CN(CC(C)(C)C)C(=O)[CH-]C(=O)O: C, 14.733

**CN(CC(C)(C)C)C(=O)CC(C)(C)C**

CN(CC(C)(C)C)C(=O)[CH-]C(C)(C)C: C, 16.043

**CN(CC(C)(C)C)C(=O)CC=O**

CN(CC(C)(C)C)C(=O)[CH-]C=O: C, 14.866

**CN(CC(C)(C)C)C(=O)CCN**

CN(CC(C)(C)C)C(=O)[CH-]CN: C, 16.021
CN(CC(C)(C)C)C(=O)CC[NH-]: N, 16.878

**CN(CC(C)(C)C)C(=O)CCO**

CN(CC(C)(C)C)C(=O)[CH-]CO: C, 15.906
CN(CC(C)(C)C)C(=O)CC[O-]: O, 15.916

**CN(CC(C)(C)C)C(=O)CCl**

CN(CC(C)(C)C)C(=O)[CH-]Cl: C, 15.829

**CN(CC(C)(C)C)C(=O)CF**

CN(CC(C)(C)C)C(=O)[CH-]F: C, 16.142

**CN(CC(C)(C)C)C(=O)CO**

CN(CC(C)(C)C)C(=O)C[O-]: O, 15.926
CN(CC(C)(C)C)C(=O)[CH-]O: C, 16.150

**CN(CC(C)(C)C)C(=O)C[N+](=O)[O-]**

CN(CC(C)(C)C)C(=O)[CH-][N+](=O)[O-]: C, 14.647

**CN(CC(C)(C)C)C(=O)Cc1ccc(Cl)cc1**

CN(CC(C)(C)C)C(=O)[CH-]c1ccc(Cl)cc1: C, 15.253

**CN(CC(F)(F)F)C(=O)CBr**

CN(CC(F)(F)F)C(=O)[CH-]Br: C, 15.549

**CN(CC(F)(F)F)C(=O)CC#N**

CN(CC(F)(F)F)C(=O)[CH-]C#N: C, 14.669